Bond lengths and angles, computed (gas phase, atoms numbered as in the SMILES, hydrogens last):

CN(C)c1cnc(Cl)cn1:

bond	length (Å)
C1-N2	1.447
N2-C3	1.452
N2-C4	1.369
C4:C5	1.413
C5:N6	1.326
N6:C7	1.322
C7-Cl8	1.729
C7:C9	1.387
C9:N10	1.329
N10:C4	1.339

angle	value (degrees)
C1-N2-C3	116.8
C1-N2-C4	118.6
C3-N2-C4	118.1
N2-C4-C5	122.2
N2-C4-N10	117.8
C5-C4-N10	120.0
C4-C5-N6	121.9
C5-N6-C7	116.9
N6-C7-Cl8	118.0
N6-C7-C9	122.2
Cl8-C7-C9	119.8
C7-C9-N10	121.5
C9-N10-C4	117.5

CN(C)c1cnc(F)cn1:

bond	length (Å)
C1-N2	1.452
N2-C3	1.447
N2-C4	1.375
C4:C5	1.410
C5:N6	1.330
N6:C7	1.308
C7-F8	1.335
C7:C9	1.384
C9:N10	1.329
N10:C4	1.340

angle	value (degrees)
C1-N2-C3	116.1
C1-N2-C4	117.6
C3-N2-C4	118.0
N2-C4-C5	122.4
N2-C4-N10	117.6
C5-C4-N10	120.1
C4-C5-N6	121.7
C5-N6-C7	116.5
N6-C7-F8	117.1
N6-C7-C9	123.4
F8-C7-C9	119.5
C7-C9-N10	120.6
C9-N10-C4	117.7